Conformers, computed (gas phase, atoms numbered as in the SMILES, hydrogens last, ±0.4 kJ/mol)

COc1cc(C(F)F)ccc1S(C)(=O)=O:

| conformer | shape | relative energy (kJ/mol) |
| --- | --- | --- |
| 1 | C1-O2-C3-C4 7°; C4-C5-C6-F7 31°; C10-C11-S12-C13 119° | 0.00 |
| 2 | C1-O2-C3-C4 76°; C4-C5-C6-F7 147°; C10-C11-S12-C13 118° | 4.08 |
| 3 | C1-O2-C3-C4 0°; C4-C5-C6-F7 -152°; C10-C11-S12-C13 -1° | 19.92 |

CC(C)(C)C/C=C\B(O)O:

| conformer | shape | relative energy (kJ/mol) |
| --- | --- | --- |
| 1 | C1-C2-C5-C6 178°; C2-C5-C6-C7 111°; C6-C7-B8-O9 178°; C7-B8-O9-H24 0°; C7-B8-O10-H25 180° | 0.00 |
| 2 | C1-C2-C5-C6 172°; C2-C5-C6-C7 113°; C6-C7-B8-O9 144°; C7-B8-O9-H24 178°; C7-B8-O10-H25 -4° | 2.06 |
| 3 | C1-C2-C5-C6 177°; C2-C5-C6-C7 111°; C6-C7-B8-O9 177°; C7-B8-O9-H24 179°; C7-B8-O10-H25 180° | 12.09 |